# Dissociation curves (calculated, gas phase, molecules kept rigid in the shapes that they have in contact, zero with the same shapes far apart, from a machine-learned potential, ±0.004 eV)

## CC and NN, C···N

| distance (Å) | energy (eV) |
| --- | --- |
| 3.09 | -0.025 |
| 3.29 | -0.072 |
| 3.49 | -0.083 |
| 3.69 | -0.077 |
| 3.89 | -0.065 |
| 4.19 | -0.047 |
| 4.49 | -0.033 |
| 4.99 | -0.018 |
| 5.49 | -0.010 |
| 6.49 | -0.003 |
| 7.49 | -0.002 |
| 9.49 | 0.000 |

## c1ccoc1 and O=c1cccc[nH]1, O···H

| distance (Å) | energy (eV) |
| --- | --- |
| 1.62 | -0.095 |
| 1.82 | -0.269 |
| 2.02 | -0.307 |
| 2.22 | -0.287 |
| 2.42 | -0.247 |
| 2.72 | -0.185 |
| 3.02 | -0.135 |
| 3.52 | -0.080 |
| 4.02 | -0.049 |
| 5.02 | -0.021 |
| 6.02 | -0.010 |
| 8.02 | -0.003 |

## F and CC, H···C

| distance (Å) | energy (eV) |
| --- | --- |
| 1.92 | -0.001 |
| 2.12 | -0.067 |
| 2.32 | -0.081 |
| 2.52 | -0.074 |
| 2.72 | -0.061 |
| 3.02 | -0.042 |
| 3.32 | -0.027 |
| 3.82 | -0.013 |
| 4.32 | -0.007 |
| 5.32 | -0.002 |
| 6.32 | -0.001 |
| 8.32 | 0.000 |

## C=C(C)CC[SiH3] and COC, Si···O

| distance (Å) | energy (eV) |
| --- | --- |
| 3.24 | -0.104 |
| 3.44 | -0.156 |
| 3.64 | -0.168 |
| 3.84 | -0.161 |
| 4.04 | -0.145 |
| 4.34 | -0.116 |
| 4.64 | -0.089 |
| 5.14 | -0.054 |
| 5.64 | -0.033 |
| 6.64 | -0.012 |
| 7.64 | -0.005 |
| 9.64 | -0.001 |